Bond lengths and angles, calculated (isolated molecules, atoms numbered as in the SMILES, hydrogens last)

**O=C(OCOc1cnns1)c1nnc2nnccc2n1**

bond	length (Å)
O1=C2	1.194
C2-O3	1.352
O3-C4	1.415
C4-O5	1.404
O5-C6	1.349
C6:C7	1.372
C7:N8	1.363
N8:N9	1.284
N9:S10	1.695
C2-C11	1.505
C11:N12	1.374
N12:N13	1.291
N13:C14	1.366
C14:N15	1.363
N15:N16	1.296
N16:C17	1.369
C17:C18	1.368
C18:C19	1.403
C19:N20	1.358
S10:C6	1.700
N20:C11	1.305
C19:C14	1.398

angle	value (degrees)
O1-C2-O3	125.5
O1-C2-C11	124.2
O3-C2-C11	110.4
C2-O3-C4	115.3
O3-C4-O5	111.1
C4-O5-C6	115.6
O5-C6-C7	131.1
O5-C6-S10	120.5
C7-C6-S10	108.4
C6-C7-N8	113.2
C7-N8-N9	114.8
N8-N9-S10	111.5
N9-S10-C6	92.0
C2-C11-N12	114.0

**COC(=O)O[C@H](O[C@@H](Cl)c1nnn[nH]1)[C@H](N)Cn1cncn1**

bond	length (Å)
C1-O2	1.438
O2-C3	1.321
C3=O4	1.199
C3-O5	1.354
O5-C6	1.438
C6-O7	1.389
O7-C8	1.395
C8-Cl9	1.782
C8-C10	1.489
C10:N11	1.311
N11:N12	1.359
N12:N13	1.293
N13:N14	1.339
C6-C15	1.527
C15-N16	1.450
C15-C17	1.531
C17-N18	1.451
N18:C19	1.340
C19:N20	1.322
N20:C21	1.354
C21:N22	1.323
N14:C10	1.338
N22:N18	1.353

angle	value (degrees)
C1-O2-C3	119.5
O2-C3-O4	123.3
O2-C3-O5	112.6
O4-C3-O5	124.2
C3-O5-C6	113.9
O5-C6-O7	106.4
O5-C6-C15	112.6
O7-C6-C15	107.3
C6-O7-C8	115.9
O7-C8-Cl9	111.1
O7-C8-C10	106.0
Cl9-C8-C10	111.7
C8-C10-N11	128.4
C8-C10-N14	122.2